Electron affinities of radicals (calculated, gas phase, 298.15 K, ±0.02 eV)

| radical | anion | electron affinity (eV) |
| --- | --- | --- |
| CC(C)(C)[C](N)C(=O)NCF | CC(C)(C)[C-](N)C(=O)NCF | 1.359 |
| CC(C)(C)C(N)C(=O)[N]CF | CC(C)(C)C(N)C(=O)[N-]CF | 3.326 |